# Bond strengths, calculated (isolated molecules, 298.15 K, from a machine-learned potential, ±0.02 eV)

## CC(CO)CN(C)C

bond  radicals formed         bond dissociation enthalpy (eV)
C-N   C[N]CC(C)CO + [CH3]     3.421
C-N   [CH2]C(C)CO + C[N]C     3.588
C-C   C[CH]CO + [CH2]N(C)C    3.624
C-C   C[CH]CN(C)C + [CH2]O    3.837
C-C   [CH3] + CN(C)C[CH]CO    3.890
C-H   CC([CH]O)CN(C)C + [H]   4.040
C-H   CC([CH]N(C)C)CO + [H]   4.051
C-H   [CH2]N(C)CC(C)CO + [H]  4.077
C-O   [CH2]C(C)CN(C)C + [OH]  4.240
C-H   C[C](CO)CN(C)C + [H]    4.249
C-H   [CH2]C(CO)CN(C)C + [H]  4.414
O-H   CC(C[O])CN(C)C + [H]    4.657

## CC(CO)P(=O)(O)O

bond  radicals formed            bond dissociation enthalpy (eV)
C-C   C[CH]P(=O)(O)O + [CH2]O    3.767
C-C   [CH3] + O=P(O)(O)[CH]CO    3.888
C-P   C[CH]CO + O=[P](O)O        4.019
C-H   CC([CH]O)P(=O)(O)O + [H]   4.047
C-O   [CH2]C(C)P(=O)(O)O + [OH]  4.169
C-H   C[C](CO)P(=O)(O)O + [H]    4.246
C-H   [CH2]C(CO)P(=O)(O)O + [H]  4.397
O-H   CC(C[O])P(=O)(O)O + [H]    4.616
O-H   CC(CO)P([O])(=O)O + [H]    4.996
O-P   CC(CO)[P](=O)O + [OH]      5.255